Computed electron affinities of radicals (gas phase, 298.15 K, machine-learned potential, ±2 kJ/mol)

radical                    anion                       electron affinity (kJ/mol)
[NH]C(=O)c1cscc1-c1ccccc1  [NH-]C(=O)c1cscc1-c1ccccc1  300
NC(=O)c1cscc1C([O])=O      NC(=O)c1cscc1C(=O)[O-]      420